Conformers (calculated, gas phase, atoms numbered as in the SMILES, hydrogens last, machine-learned potential, ±0.4 kJ/mol)

**NCC#Cc1ccncc1**

{"conformer": "1", "shape": "H11-N1-C2-C3 58°", "delta_e_kj_per_mol": 0.00}
{"conformer": "2", "shape": "H11-N1-C2-C3 -60°", "delta_e_kj_per_mol": 5.56}

**COc1ccc(NC(=O)N[Si](C)(C)C)cc1**

{"conformer": "1", "shape": "C1-O2-C3-C4 179°; C5-C6-N7-C8 116°; C6-N7-C8-O9 -175°; N7-C8-N10-Si11 -180°; C8-N10-Si11-C12 60°", "delta_e_kj_per_mol": 0.00}
{"conformer": "2", "shape": "C1-O2-C3-C4 -180°; C5-C6-N7-C8 66°; C6-N7-C8-O9 176°; N7-C8-N10-Si11 -179°; C8-N10-Si11-C12 -179°", "delta_e_kj_per_mol": 0.03}
{"conformer": "3", "shape": "C1-O2-C3-C4 -179°; C5-C6-N7-C8 -175°; C6-N7-C8-O9 0°; N7-C8-N10-Si11 -180°; C8-N10-Si11-C12 -179°", "delta_e_kj_per_mol": 2.67}
{"conformer": "4", "shape": "C1-O2-C3-C4 -180°; C5-C6-N7-C8 -8°; C6-N7-C8-O9 0°; N7-C8-N10-Si11 180°; C8-N10-Si11-C12 179°", "delta_e_kj_per_mol": 3.98}
{"conformer": "5", "shape": "C1-O2-C3-C4 179°; C5-C6-N7-C8 179°; C6-N7-C8-O9 2°; N7-C8-N10-Si11 2°; C8-N10-Si11-C12 -63°", "delta_e_kj_per_mol": 12.23}

**C=C(/C=C/S)c1ccc([N+](=O)[O-])cc1**

{"conformer": "1", "shape": "C1-C2-C3-C4 180°; C3-C4-S5-H19 0°; C1-C2-C6-C7 -90°; C8-C9-N10-O11 -180°", "delta_e_kj_per_mol": 0.00}
{"conformer": "2", "shape": "C1-C2-C3-C4 180°; C3-C4-S5-H19 179°; C1-C2-C6-C7 90°; C8-C9-N10-O11 0°", "delta_e_kj_per_mol": 0.73}
{"conformer": "3", "shape": "C1-C2-C3-C4 -38°; C3-C4-S5-H19 -5°; C1-C2-C6-C7 146°; C8-C9-N10-O11 180°", "delta_e_kj_per_mol": 3.20}
{"conformer": "4", "shape": "C1-C2-C3-C4 38°; C3-C4-S5-H19 -156°; C1-C2-C6-C7 -146°; C8-C9-N10-O11 -179°", "delta_e_kj_per_mol": 3.30}

**OC/C=C\C[SiH3]**

{"conformer": "1", "shape": "H7-O1-C2-C3 -58°; O1-C2-C3-C4 116°; C3-C4-C5-Si6 -87°", "delta_e_kj_per_mol": 0.00}
{"conformer": "2", "shape": "H7-O1-C2-C3 53°; O1-C2-C3-C4 -123°; C3-C4-C5-Si6 -95°", "delta_e_kj_per_mol": 0.37}
{"conformer": "3", "shape": "H7-O1-C2-C3 46°; O1-C2-C3-C4 55°; C3-C4-C5-Si6 -104°", "delta_e_kj_per_mol": 1.62}

**FC(F)(F)[C@H]1O[C@H]1[C@H]1CO1**

{"conformer": "1", "shape": "F1-C2-C5-O6 -159°; O6-C7-C8-C9 -176°", "delta_e_kj_per_mol": 0.00}
{"conformer": "2", "shape": "F1-C2-C5-O6 -115°; O6-C7-C8-C9 -36°", "delta_e_kj_per_mol": 12.48}

**FC(F)(F)[C@H]1O[C@H]1[C@@H]1CO1**

{"conformer": "1", "shape": "F1-C2-C5-O6 -35°; O6-C7-C8-C9 -108°", "delta_e_kj_per_mol": 0.00}
{"conformer": "2", "shape": "F1-C2-C5-O6 -39°; O6-C7-C8-C9 -12°", "delta_e_kj_per_mol": 0.69}